Computed reaction enthalpies from bond strengths (gas phase, 298.15 K, bond dissociation enthalpies in kJ/mol, from a machine-learned potential, ±3 kJ/mol):

COc1cccc(OCF)c1 + hydrogen chloride, Cl → COc1ccc(Cl)c(OCF)c1 + hydrogen, [H][H]: ΔH 72.6 kJ/mol
  broken: C-H in COc1cccc(OCF)c1 478.8, Cl-H in hydrogen chloride, Cl 431.1
  formed: C-Cl in COc1ccc(Cl)c(OCF)c1 401.9, H-H in hydrogen, [H][H] 435.4

CS(=O)(=O)COc1cccc(C(F)(F)F)c1 + chloromethane, CCl → methane, C + O=S(=O)(CCl)COc1cccc(C(F)(F)F)c1: ΔH 10.2 kJ/mol
  broken: H-C in CS(=O)(=O)COc1cccc(C(F)(F)F)c1 439.2, C-Cl in chloromethane, CCl 349.7
  formed: H-C in methane, C 438.0, C-Cl in O=S(=O)(CCl)COc1cccc(C(F)(F)F)c1 340.7

CS(=O)(=O)COc1cccc(CN)c1 + chloromethane, CCl → COc1cccc(CN)c1 + CS(=O)(=O)CCl: ΔH 8.9 kJ/mol
  broken: O-C in CS(=O)(=O)COc1cccc(CN)c1 274.3, C-Cl in chloromethane, CCl 349.7
  formed: O-C in COc1cccc(CN)c1 270.3, C-Cl in CS(=O)(=O)CCl 344.8